# Conformers of N[C@H]1NC[C@]2([N+](=O)[O-])[C@@H](CC[C@H]3CCCCC[C@H]32)N1, computed (isolated molecules, atoms numbered as in the SMILES, hydrogens last, ±0.1 kcal/mol)

conformer: shape | relative energy (kcal/mol)
1: H20-N1-C2-N3 58°; C4-C5-N6-O7 -120°; N1 on C2 equatorial; N6 on C5 equatorial; C18 on C5 axial; C10 on C9 equatorial; C4 on C5 equatorial; N6 on C5 axial; N19 on C9 axial; C13 on C12 axial; C17 on C18 equatorial | 0.00
2: H20-N1-C2-N3 -64°; C4-C5-N6-O7 -93° | 0.42
3: H20-N1-C2-N3 54°; C4-C5-N6-O7 120° | 0.77
4: H20-N1-C2-N3 58°; C4-C5-N6-O7 -144° | 1.32
5: H20-N1-C2-N3 60°; C4-C5-N6-O7 -157° | 1.36